# Deprotonation enthalpies (calculated, gas phase, 298.15 K, ±0.02 eV)

## CSC1OC1C=O

ion formed: atom; deprotonation enthalpy (eV)
CSC1O[C-]1C=O: C; 15.922

## CSC1OC1S(C)(=O)=O

[CH2-]S(=O)(=O)C1OC1SC: C; 15.549
CSC1O[C-]1S(C)(=O)=O: C; 15.671